Calculated acidities (gas phase, 298.15 K, from a machine-learned potential, ±0.02 eV)

COc1cnccc1NC(C)=O:

ion formed: atom, deprotonation enthalpy (eV)
COc1cnccc1[N-]C(C)=O: N, 15.067
[CH2-]C(=O)Nc1ccncc1OC: C, 15.747

COc1cnccc1O:

COc1cnccc1[O-]: O, 14.762

COc1cnccc1S(C)(=O)=O:

[CH2-]S(=O)(=O)c1ccncc1OC: C, 15.604